## Proton affinities, computed (isolated molecules, 298.15 K, machine-learned potential, ±2 kJ/mol)

### C#CC(O)C(O)CCCl

ion formed	atom	proton affinity (kJ/mol)
C#CC(O)C([OH2+])CCCl	O	829
C#CC([OH2+])C(O)CCCl	O	820

### C#CCC(O)C(O)CC

ion formed	atom	proton affinity (kJ/mol)
C#CCC(O)C([OH2+])CC	O	839
C#CCC([OH2+])C(O)CC	O	837